**Computed proton affinities (isolated molecules, 298.15 K, machine-learned potential, ±2 kJ/mol)**

C#CC1CCC(=O)C(N(C)C)C1:

ion formed	atom	proton affinity (kJ/mol)
C#CC1CCC(=O)C([NH+](C)C)C1	N	975.8

C#CC1CCC(=O)C(N)C1:

ion formed	atom	proton affinity (kJ/mol)
C#CC1CCC(=O)C([NH3+])C1	N	928.1

C#CC1CCC(=O)C(NC(C)=O)C1:

ion formed	atom	proton affinity (kJ/mol)
C#CC1CCC(=O)C(NC(C)=[OH+])C1	O	910.9

C#CC1CCC(=O)C(OC(C)=O)C1:

ion formed	atom	proton affinity (kJ/mol)
C#CC1CCC(=O)C(OC(C)=[OH+])C1	O	866.1
C#CC1CCC(=O)C([OH+]C(C)=O)C1	O	789.9

C#CC1CCC(=O)C(S(C)(=O)=O)C1:

ion formed	atom	proton affinity (kJ/mol)
C#CC1CCC(=O)C(S(C)(=O)=[OH+])C1	O	831.1
C#CC1CCC(=[OH+])C(S(C)(=O)=O)C1	O	816.9

C#CC1CCC(=O)C(S)C1:

ion formed	atom	proton affinity (kJ/mol)
C#CC1CCC(=[OH+])C(S)C1	O	841.2
C#CC1CCC(=O)C([SH2+])C1	S	811.3